**Computed conformers (gas phase, atoms numbered as in the SMILES, hydrogens last, from a machine-learned potential, ±0.4 kJ/mol)**

CC(=O)COc1cccc(C(N)=O)c1

{"conformer": "1", "shape": "C1-C2-C4-O5 38°; C2-C4-O5-C6 66°; C4-O5-C6-C7 -174°; C9-C10-C11-N12 162°; C10-C11-N12-H23 -19°", "energy_above_the_lowest_kj_per_mol": 0.00}
{"conformer": "2", "shape": "C1-C2-C4-O5 16°; C2-C4-O5-C6 77°; C4-O5-C6-C7 176°; C9-C10-C11-N12 -19°; C10-C11-N12-H23 -172°", "energy_above_the_lowest_kj_per_mol": 1.82}
{"conformer": "3", "shape": "C1-C2-C4-O5 9°; C2-C4-O5-C6 -178°; C4-O5-C6-C7 179°; C9-C10-C11-N12 18°; C10-C11-N12-H23 21°", "energy_above_the_lowest_kj_per_mol": 2.04}
{"conformer": "4", "shape": "C1-C2-C4-O5 -28°; C2-C4-O5-C6 -74°; C4-O5-C6-C7 -174°; C9-C10-C11-N12 167°; C10-C11-N12-H23 -17°", "energy_above_the_lowest_kj_per_mol": 2.38}
{"conformer": "5", "shape": "C1-C2-C4-O5 -172°; C2-C4-O5-C6 72°; C4-O5-C6-C7 -179°; C9-C10-C11-N12 18°; C10-C11-N12-H23 22°", "energy_above_the_lowest_kj_per_mol": 4.08}

C#C[C@@]1(S)C[C@@H](S(N)(=O)=O)C[C@@H](Cl)[C@@H](C(F)(F)F)N1

{"conformer": "1", "shape": "C2-C3-S4-H21 -64°; C5-C6-S7-N8 -63°; C6-S7-N8-H25 -110°; C12-C14-C15-F16 -169°", "energy_above_the_lowest_kj_per_mol": 0.00}
{"conformer": "2", "shape": "C2-C3-S4-H21 -64°; C5-C6-S7-N8 -62°; C6-S7-N8-H25 119°; C12-C14-C15-F16 -160°", "energy_above_the_lowest_kj_per_mol": 2.23}
{"conformer": "3", "shape": "C2-C3-S4-H21 -65°; C5-C6-S7-N8 -174°; C6-S7-N8-H25 -120°; C12-C14-C15-F16 81°", "energy_above_the_lowest_kj_per_mol": 2.81}
{"conformer": "4", "shape": "C2-C3-S4-H21 66°; C5-C6-S7-N8 -174°; C6-S7-N8-H25 114°; C12-C14-C15-F16 -41°", "energy_above_the_lowest_kj_per_mol": 7.33}
{"conformer": "5", "shape": "C2-C3-S4-H21 72°; C5-C6-S7-N8 61°; C6-S7-N8-H25 -115°; C12-C14-C15-F16 -59°", "energy_above_the_lowest_kj_per_mol": 10.73}

C#C[C@@]1(S)C[C@@H](S(N)(=O)=O)C[C@@H](Cl)[C@H](C(F)(F)F)N1

{"conformer": "1", "shape": "C2-C3-S4-H21 -180°; C5-C6-S7-N8 -63°; C6-S7-N8-H25 -116°; C12-C14-C15-F16 -163°", "energy_above_the_lowest_kj_per_mol": 0.00}
{"conformer": "2", "shape": "C2-C3-S4-H21 43°; C5-C6-S7-N8 49°; C6-S7-N8-H25 -133°; C12-C14-C15-F16 -62°", "energy_above_the_lowest_kj_per_mol": 2.28}
{"conformer": "3", "shape": "C2-C3-S4-H21 -41°; C5-C6-S7-N8 69°; C6-S7-N8-H25 115°; C12-C14-C15-F16 -51°", "energy_above_the_lowest_kj_per_mol": 3.06}
{"conformer": "4", "shape": "C2-C3-S4-H21 40°; C5-C6-S7-N8 -68°; C6-S7-N8-H25 -107°; C12-C14-C15-F16 -62°", "energy_above_the_lowest_kj_per_mol": 3.53}
{"conformer": "5", "shape": "C2-C3-S4-H21 -40°; C5-C6-S7-N8 -57°; C6-S7-N8-H25 118°; C12-C14-C15-F16 -171°", "energy_above_the_lowest_kj_per_mol": 4.02}